Enthalpies of isomers, computed (isolated molecules, 298.15 K, from a machine-learned potential, ±1.1 kJ/mol)

C13H17F3Si:

{"isomer": "C/C(=C\\c1ccc(C(F)(F)F)cc1)[Si](C)(C)C", "delta_h_relative_to_the_lowest_isomer_listed_kj_per_mol": 0}
{"isomer": "C/C(=C/c1ccc(C(F)(F)F)cc1)[Si](C)(C)C", "delta_h_relative_to_the_lowest_isomer_listed_kj_per_mol": 6}

C5H11NO2S:

{"isomer": "CS[C@](N)(O)C[C@@H]1CO1", "delta_h_relative_to_the_lowest_isomer_listed_kj_per_mol": 0}
{"isomer": "CS[C@](N)(O)C[C@H]1CO1", "delta_h_relative_to_the_lowest_isomer_listed_kj_per_mol": 4}

C11H19N3O3S:

{"isomer": "CC(=O)[C@H]1CCN[C@H]1/C=N\\[C@H]1CC[C@@H]1S(N)(=O)=O", "delta_h_relative_to_the_lowest_isomer_listed_kj_per_mol": 4}
{"isomer": "CC(=O)[C@H]1CCN[C@H]1/C=N\\[C@@H]1CC[C@@H]1S(N)(=O)=O", "delta_h_relative_to_the_lowest_isomer_listed_kj_per_mol": 20}
{"isomer": "CC(=O)[C@H]1CCN[C@H]1/C=N\\[C@H]1CC[C@H]1S(N)(=O)=O", "delta_h_relative_to_the_lowest_isomer_listed_kj_per_mol": 16}
{"isomer": "CC(=O)[C@H]1CCN[C@H]1/C=N\\[C@@H]1CC[C@H]1S(N)(=O)=O", "delta_h_relative_to_the_lowest_isomer_listed_kj_per_mol": 0}